Tautomers, calculated (gas phase, 298.15 K, ±0.5 kcal/mol)

tautomer A: tautomer B, ΔH (A to B) (kcal/mol), ΔG (A to B) (kcal/mol)
- N#CC(O)=C(O)OCN: N#CC(O)C(=O)OCN, -20.3, -20.9
- N#CC(=O)C(O)OCN: N#CC(O)C(=O)OCN, -18.2, -18.1
- N#CC(=O)C(O)OCO: N#CC(O)C(=O)OCO, -17.0, -16.5
- N#CC(O)=C(O)OCO: N#CC(O)C(=O)OCO, -20.7, -20.8
- N#CC(=O)C(O)OC[N+](=O)[O-]: N#CC(O)C(=O)OC[N+](=O)[O-], -15.0, -14.9
- N#CC(O)C(=O)OC=[N+]([O-])O: N#CC(O)C(=O)OC[N+](=O)[O-], -16.9, -16.6
- N#CC(=O)C(O)OC=[N+]([O-])O: N#CC(O)C(=O)OC[N+](=O)[O-], -27.8, -27.6
- N#CC(O)=C(O)OC[N+](=O)[O-]: N#CC(O)C(=O)OC[N+](=O)[O-], -17.1, -17.5
- N#CC(=O)C(O)OCc1ccccc1: N#CC(O)C(=O)OCc1ccccc1, -17.1, -16.7
- N#CC(O)=C(O)OCc1ccccc1: N#CC(O)C(=O)OCc1ccccc1, -18.7, -18.7